Geometry, computed (isolated molecules, Å, at the energy minimum):

18
C8H8FN
C -0.926 -0.422 0.079
H -1.049 -1.260 0.750
C -1.899 -0.186 -0.887
H 1.075 2.243 -0.491
C -1.771 0.923 -1.701
C -0.717 1.810 -1.571
H 1.936 -2.950 1.387
H 1.690 1.098 1.644
H -0.660 2.673 -2.217
H 2.456 -0.980 2.421
H -2.752 -0.839 -1.001
C 0.244 1.559 -0.603
F -2.706 1.156 -2.639
C 1.678 -0.968 1.670
C 0.171 0.435 0.230
H 0.777 -2.274 0.399
N 1.238 -2.233 1.295
C 1.216 0.217 1.236
SMILES: N/C=C\c1ccc(F)cc1

20
C6H10O4
C -0.963 -0.950 -1.094
H 1.947 -1.000 0.013
O 0.552 0.908 -1.296
C 0.227 -1.855 -0.864
H 1.896 0.383 1.875
C -1.300 2.695 -0.826
O -1.607 1.295 -0.819
C -0.561 0.501 -1.075
H -0.585 2.924 -0.040
H 0.500 0.269 2.975
C 1.145 -0.288 2.301
H -2.242 3.200 -0.648
H 1.652 -1.079 2.859
O 0.504 -2.761 -1.612
H 1.421 -2.519 0.776
C 1.076 -1.570 0.356
O 0.326 -0.827 1.286
H -0.880 2.984 -1.785
H -1.398 -1.191 -2.062
H -1.710 -1.119 -0.319
SMILES: COCC(=O)CC(=O)OC

22
C8H10N2OS
N 1.401 -1.420 -0.993
H -1.435 1.692 -1.947
C -1.573 1.566 0.171
H -3.645 3.557 1.898
H -0.285 -1.115 0.194
C -2.918 2.815 1.609
C -2.266 2.006 2.502
C 0.459 -0.530 -0.357
H -2.906 3.084 -0.585
O 2.154 -2.233 0.961
N -0.150 0.253 -1.402
S -1.178 0.944 1.733
C 3.203 -3.047 -1.034
H 3.019 -3.038 -2.106
H -2.371 1.981 3.573
H 0.987 0.094 0.371
C -1.019 1.140 -1.107
H 3.159 -4.068 -0.665
C 2.215 -2.211 -0.259
C -2.520 2.562 0.278
H 1.466 -1.369 -1.994
H 4.204 -2.665 -0.842
SMILES: CC(=O)NC/N=C\c1cccs1

36
C13H16N2O4S
C 0.643 1.442 1.388
C 1.387 -2.492 -0.509
H -1.296 2.416 1.157
O -0.342 -0.616 -2.547
H -1.973 -3.037 -2.969
H -1.453 0.237 0.388
N -3.252 -3.490 -1.285
H 1.536 -1.908 -1.418
S 0.498 3.775 0.156
C -2.313 -2.756 -1.989
H 0.025 2.580 -1.909
C 2.023 1.938 1.795
C -0.957 -0.613 -1.501
H 2.168 -0.612 0.869
C -1.933 -1.684 -1.248
C -0.816 0.477 -0.458
N 1.427 1.332 -1.007
C 0.461 0.049 2.069
H 1.993 2.739 2.556
H -0.239 3.207 2.332
O -2.633 -1.728 -0.070
C -0.262 2.649 1.395
H 2.354 -2.711 -0.052
C 0.913 2.652 -1.287
C 0.631 0.699 0.018
H -4.033 -3.068 0.651
H -1.213 1.389 -0.904
H 0.883 -3.422 -0.756
H 2.381 1.396 -0.674
C 1.080 -0.569 0.793
H 1.659 3.230 -1.826
C -3.391 -2.835 -0.179
O 0.551 -1.804 0.413
O 3.083 1.496 1.418
H -0.581 -0.239 2.185
H 0.992 -0.116 3.004
SMILES: CO[C@@H]1C[C@]2(C=O)CSCN[C@@]12CC(=O)c1cnco1

36
C13H16N2O4S
C -0.735 -1.961 0.560
C 0.646 3.440 -2.150
H 0.900 -2.316 1.913
O 0.725 1.348 -2.830
H 0.421 4.351 -1.626
N 1.079 -0.157 0.230
H 0.240 -3.785 1.209
C 1.523 2.146 -3.564
N 1.525 3.390 -3.217
C -0.979 -0.077 1.673
H 2.074 1.680 -4.362
C -0.785 1.678 -0.915
H 2.860 -0.690 -0.680
H -1.454 -1.993 2.679
O -1.298 2.451 -0.128
O -0.038 0.108 2.702
C -1.074 0.195 -0.884
H -0.875 -3.365 -1.154
C 0.294 1.479 2.886
C 0.159 2.195 -1.911
H 1.465 -0.213 1.165
C -1.607 -1.474 1.735
H -2.148 0.056 -0.759
H -0.590 2.049 3.178
H -0.782 -0.279 -1.821
O -2.646 -2.491 -0.779
H 1.422 -0.857 -1.690
C -0.336 -0.440 0.294
H -2.663 -1.472 1.474
H -1.669 0.766 1.635
S 1.771 -2.799 -0.286
C 1.814 -0.985 -0.685
H 0.707 1.916 1.975
C 0.493 -2.745 0.998
H 1.032 1.518 3.681
C -1.472 -2.667 -0.543
SMILES: CO[C@@H]1C[C@]2(C=O)CSCN[C@]12CC(=O)c1cnco1

22
C7H12ClNO
H 0.208 -0.010 1.676
C -1.060 -0.035 -0.822
H -0.670 2.260 0.771
Cl -2.334 -0.046 0.460
H 0.129 -2.139 1.923
N -0.010 -2.754 1.145
H 0.293 3.126 -0.413
C 0.871 -0.065 0.808
H 1.764 -0.616 1.105
C 0.009 2.130 -0.073
H 1.733 1.874 1.203
C -0.719 1.397 -1.194
C 1.240 1.353 0.381
O -0.635 -2.930 -1.018
C 0.170 -0.797 -0.332
H 0.848 -0.825 -1.192
C -0.208 -2.253 -0.102
H -1.628 1.924 -1.481
H -0.383 -3.670 1.324
H -0.075 1.350 -2.078
H 1.962 1.302 -0.440
H -1.505 -0.574 -1.654
SMILES: NC(=O)[C@@H]1CCCC[C@@H]1Cl